Deprotonation enthalpy by substituent (computed, isolated molecules, 298.15 K, machine-learned potential, ±0.6 kcal/mol):

substituent: molecule, product, deprotonation enthalpy (kcal/mol)
- cyanomethyl: CC(=O)OC(CC#N)CS(C)(=O)=O, [CH2-]C(=O)OC(CC#N)CS(C)(=O)=O, 350.7
- acetoxy: CC(=O)OC(CS(C)(=O)=O)OC(C)=O, [CH2-]C(=O)OC(CS(C)(=O)=O)OC(C)=O, 353.4
- fluoromethyl: CC(=O)OC(CF)CS(C)(=O)=O, [CH2-]C(=O)OC(CF)CS(C)(=O)=O, 353.8
- phenyl: CC(=O)OC(CS(C)(=O)=O)c1ccccc1, [CH2-]C(=O)OC(CS(C)(=O)=O)c1ccccc1, 355.5
- ethynyl: C#CC(CS(C)(=O)=O)OC(C)=O, C#CC(CS(C)(=O)=O)OC([CH2-])=O, 356.0
- methoxy: COC(CS(C)(=O)=O)OC(C)=O, [CH2-]C(=O)OC(CS(C)(=O)=O)OC, 356.6
- H: CC(=O)OCCS(C)(=O)=O, [CH2-]C(=O)OCCS(C)(=O)=O, 357.0